Relaxed molecules: computed positions (Å); atoms in the order of the SMILES, hydrogens last

C=C(/C=C/C(F)(F)F)c1ccccc1

| atom | x (Å) | y (Å) | z (Å) |
| --- | --- | --- | --- |
| C1 | 0.427 | 0.413 | -2.645 |
| C2 | 0.465 | 0.145 | -1.332 |
| C3 | 1.711 | -0.294 | -0.710 |
| C4 | 1.839 | -0.581 | 0.589 |
| C5 | 3.126 | -1.024 | 1.190 |
| F6 | 3.004 | -2.231 | 1.764 |
| F7 | 4.118 | -1.110 | 0.299 |
| F8 | 3.528 | -0.182 | 2.153 |
| C9 | -0.746 | 0.283 | -0.477 |
| C10 | -1.016 | 1.486 | 0.174 |
| C11 | -2.142 | 1.611 | 0.981 |
| C12 | -3.004 | 0.533 | 1.147 |
| C13 | -2.737 | -0.671 | 0.505 |
| C14 | -1.611 | -0.796 | -0.301 |
| H15 | 1.313 | 0.309 | -3.258 |
| H16 | -0.486 | 0.740 | -3.122 |
| H17 | 2.572 | -0.387 | -1.360 |
| H18 | 1.013 | -0.504 | 1.282 |
| H19 | -0.344 | 2.323 | 0.044 |
| H20 | -2.346 | 2.550 | 1.477 |
| H21 | -3.879 | 0.630 | 1.775 |
| H22 | -3.405 | -1.512 | 0.628 |
| H23 | -1.401 | -1.732 | -0.802 |

Angles: C1–C2–C3 120°, C1–C2–C9 121°, C3–C2–C9 119°, C2–C3–C4 124°, C3–C4–C5 123°, C4–C5–F6 111°, C4–C5–F7 113°, C4–C5–F8 111°, F6–C5–F7 107°, F6–C5–F8 107°, F7–C5–F8 107°, C2–C9–C10 120°, C2–C9–C14 120°, C10–C9–C14 119°, C9–C10–C11 120°, C10–C11–C12 120°, C11–C12–C13 120°, C12–C13–C14 120°, C9–C14–C13 120°

C3=C4 E: C2 and C5 on opposite sides

O/N=C(\Cl)CS

| atom | x (Å) | y (Å) | z (Å) |
| --- | --- | --- | --- |
| O1 | -0.430 | -1.306 | 2.124 |
| N2 | -0.151 | -1.232 | 0.770 |
| C3 | -0.268 | -0.060 | 0.294 |
| Cl4 | -0.735 | 1.310 | 1.233 |
| C5 | 0.006 | 0.180 | -1.151 |
| S6 | 1.497 | 1.174 | -1.443 |
| H7 | -0.284 | -2.237 | 2.313 |
| H8 | -0.850 | 0.655 | -1.623 |
| H9 | 0.189 | -0.781 | -1.625 |
| H10 | 1.026 | 2.297 | -0.890 |

Angles: O1–N2–C3 113°, N2–C3–Cl4 124°, N2–C3–C5 120°, Cl4–C3–C5 117°, C3–C5–S6 113°

N2=C3 Z: O1 and Cl4 on the same side

CC(=O)OC/C(O)=C\C1CCC1

| atom | x (Å) | y (Å) | z (Å) |
| --- | --- | --- | --- |
| C1 | 2.642 | -3.162 | 1.595 |
| C2 | 1.211 | -2.782 | 1.381 |
| O3 | 0.282 | -3.182 | 2.047 |
| O4 | 1.077 | -1.945 | 0.349 |
| C5 | -0.279 | -1.601 | -0.038 |
| C6 | -0.882 | -0.533 | 0.817 |
| O7 | -1.345 | -0.935 | 2.036 |
| C8 | -1.031 | 0.744 | 0.447 |
| C9 | -0.616 | 1.376 | -0.830 |
| C10 | 0.206 | 2.691 | -0.769 |
| C11 | -0.577 | 3.188 | -2.003 |
| C12 | -1.674 | 2.162 | -1.650 |
| H13 | 3.255 | -2.265 | 1.650 |
| H14 | 2.732 | -3.740 | 2.506 |
| H15 | 2.988 | -3.748 | 0.746 |
| H16 | -0.185 | -1.274 | -1.065 |
| H17 | -0.886 | -2.506 | 0.005 |
| H18 | -1.010 | -1.824 | 2.212 |
| H19 | -1.515 | 1.395 | 1.169 |
| H20 | -0.103 | 0.676 | -1.488 |
| H21 | -0.061 | 3.261 | 0.121 |
| H22 | 1.289 | 2.613 | -0.832 |
| H23 | -0.067 | 2.919 | -2.926 |
| H24 | -0.854 | 4.238 | -2.043 |
| H25 | -2.181 | 1.638 | -2.458 |
| H26 | -2.418 | 2.597 | -0.983 |

Angles: C1–C2–O3 125°, C1–C2–O4 111°, O3–C2–O4 124°, C2–O4–C5 117°, O4–C5–C6 113°, C5–C6–O7 116°, C5–C6–C8 125°, O7–C6–C8 119°, C6–C8–C9 128°, C8–C9–C10 118°, C8–C9–C12 119°, C10–C9–C12 87°, C9–C10–C11 88°, C10–C11–C12 88°, C9–C12–C11 88°

C6=C8 E: O7 and C9 on opposite sides

O=N[C@H](F)CB(O)O

| atom | x (Å) | y (Å) | z (Å) |
| --- | --- | --- | --- |
| O1 | 1.993 | 1.187 | 0.411 |
| N2 | 2.084 | -0.010 | 0.546 |
| C3 | 0.811 | -0.631 | 1.009 |
| F4 | 1.178 | -1.830 | 1.552 |
| C5 | -0.120 | -0.836 | -0.161 |
| B6 | -0.945 | 0.413 | -0.691 |
| O7 | -0.665 | 1.717 | -0.437 |
| O8 | -2.028 | 0.116 | -1.457 |
| H9 | 0.396 | -0.007 | 1.803 |
| H10 | 0.443 | -1.282 | -0.985 |
| H11 | -0.841 | -1.597 | 0.146 |
| H12 | 0.160 | 1.851 | 0.040 |
| H13 | -2.466 | 0.909 | -1.776 |

Angles: O1–N2–C3 113°, N2–C3–F4 105°, N2–C3–C5 110°, F4–C3–C5 111°, C3–C5–B6 118°, C5–B6–O7 126°, C5–B6–O8 115°, O7–B6–O8 119°

C3 [C@H]: H9, F4, C5 anticlockwise seen from N2

FC(F)(F)Oc1ccc(C(F)(F)F)o1

| atom | x (Å) | y (Å) | z (Å) |
| --- | --- | --- | --- |
| F1 | 1.761 | -1.873 | 2.146 |
| C2 | 0.450 | -1.825 | 2.353 |
| F3 | 0.216 | -0.853 | 3.225 |
| F4 | 0.055 | -2.967 | 2.866 |
| O5 | -0.241 | -1.649 | 1.196 |
| C6 | 0.009 | -0.519 | 0.491 |
| C7 | 0.820 | 0.555 | 0.639 |
| C8 | 0.548 | 1.370 | -0.509 |
| C9 | -0.389 | 0.713 | -1.226 |
| C10 | -1.083 | 1.029 | -2.498 |
| F11 | -2.407 | 1.106 | -2.345 |
| F12 | -0.651 | 2.205 | -2.955 |
| F13 | -0.854 | 0.111 | -3.440 |
| O14 | -0.736 | -0.462 | -0.620 |
| H15 | 1.511 | 0.745 | 1.438 |
| H16 | 0.990 | 2.316 | -0.762 |

Angles: F1–C2–F3 108°, F1–C2–F4 109°, F1–C2–O5 112°, F3–C2–F4 109°, F3–C2–O5 112°, F4–C2–O5 107°, C2–O5–C6 117°, O5–C6–C7 136°, O5–C6–O14 111°, C7–C6–O14 113°, C6–C7–C8 104°, C7–C8–C9 106°, C8–C9–C10 133°, C8–C9–O14 111°, C10–C9–O14 116°, C9–C10–F11 112°, C9–C10–F12 109°, C9–C10–F13 112°, F11–C10–F12 108°, F11–C10–F13 107°, F12–C10–F13 108°, C6–O14–C9 105°

O=[N+]([O-])c1ccc(/C=C/CC(F)F)cc1

| atom | x (Å) | y (Å) | z (Å) |
| --- | --- | --- | --- |
| O1 | -4.094 | -0.463 | 3.264 |
| N2 | -3.011 | 0.002 | 3.584 |
| O3 | -2.724 | 0.398 | 4.705 |
| C4 | -1.976 | 0.091 | 2.548 |
| C5 | -0.738 | 0.616 | 2.880 |
| C6 | 0.232 | 0.689 | 1.891 |
| C7 | -0.024 | 0.255 | 0.587 |
| C8 | 1.040 | 0.369 | -0.416 |
| C9 | 0.899 | 0.212 | -1.736 |
| C10 | 2.029 | 0.342 | -2.705 |
| C11 | 2.286 | -0.953 | -3.437 |
| F12 | 3.292 | -0.785 | -4.333 |
| F13 | 1.179 | -1.311 | -4.144 |
| C14 | -1.286 | -0.278 | 0.295 |
| C15 | -2.266 | -0.361 | 1.268 |
| H16 | -0.552 | 0.951 | 3.888 |
| H17 | 1.205 | 1.096 | 2.132 |
| H18 | 2.020 | 0.627 | -0.026 |
| H19 | -0.070 | -0.021 | -2.159 |
| H20 | 2.948 | 0.628 | -2.195 |
| H21 | 1.809 | 1.094 | -3.465 |
| H22 | 2.547 | -1.784 | -2.784 |
| H23 | -1.504 | -0.643 | -0.698 |
| H24 | -3.241 | -0.773 | 1.057 |

Angles: O1–N2–O3 125°, O1–N2–C4 118°, O3–N2–C4 118°, N2–C4–C5 119°, N2–C4–C15 119°, C5–C4–C15 122°, C4–C5–C6 118°, C5–C6–C7 121°, C6–C7–C8 119°, C6–C7–C14 119°, C8–C7–C14 123°, C7–C8–C9 126°, C8–C9–C10 123°, C9–C10–C11 112°, C10–C11–F12 110°, C10–C11–F13 110°, F12–C11–F13 107°, C7–C14–C15 121°, C4–C15–C14 119°

C8=C9 E: C7 and C10 on opposite sides